Enthalpies of homolysis, calculated (isolated molecules, 298.15 K, from a machine-learned potential, ±0.02 eV)

**CC(=O)OC(C)CS(C)=O**

bond: radicals formed; enthalpy of homolysis (eV)
C-S: CC(=O)OC(C)C[S]=O + [CH3]; 2.357
C-S: [CH2]C(C)OC(C)=O + C[S]=O; 2.361
C-O: CC([O])=O + C[CH]CS(C)=O; 3.799
C-C: CC(=O)O[CH]CS(C)=O + [CH3]; 3.825
C-C: C[CH]OC(C)=O + [CH2]S(C)=O; 3.834
C-C: [CH3] + CC(CS(C)=O)O[C]=O; 4.090
C-H: C[C](CS(C)=O)OC(C)=O + [H]; 4.177
C-H: [CH2]C(=O)OC(C)CS(C)=O + [H]; 4.271
C-H: CC(=O)OC(C)[CH]S(C)=O + [H]; 4.272
C-O: C[C]=O + CC([O])CS(C)=O; 4.357
C-H: [CH2]S(=O)CC(C)OC(C)=O + [H]; 4.397
C-H: [CH2]C(CS(C)=O)OC(C)=O + [H]; 4.473

**CC(=O)OC(C)C[N+](=O)[O-]**

C-N: [CH2]C(C)OC(C)=O + O=[N+][O-]; 2.665
C-O: CC([O])=O + C[CH]C[N+](=O)[O-]; 3.841
C-C: C[CH]OC(C)=O + [CH2][N+](=O)[O-]; 3.847
C-C: CC(=O)O[CH]C[N+](=O)[O-] + [CH3]; 3.885
C-C: [CH3] + CC(C[N+](=O)[O-])O[C]=O; 4.136
C-H: C[C](C[N+](=O)[O-])OC(C)=O + [H]; 4.237
C-H: [CH2]C(=O)OC(C)C[N+](=O)[O-] + [H]; 4.276
C-H: CC(=O)OC(C)[CH][N+](=O)[O-] + [H]; 4.325
C-O: C[C]=O + CC([O])C[N+](=O)[O-]; 4.384
C-H: [CH2]C(C[N+](=O)[O-])OC(C)=O + [H]; 4.479

**CC(=O)OC(C)Cc1ccc(C#N)cc1**

C-C: C[CH]OC(C)=O + [CH2]c1ccc(C#N)cc1; 3.339
C-H: CC(=O)OC(C)[CH]c1ccc(C#N)cc1 + [H]; 3.921
C-C: CC(=O)O[CH]Cc1ccc(C#N)cc1 + [CH3]; 3.935
C-O: CC([O])=O + C[CH]Cc1ccc(C#N)cc1; 3.941
C-C: [CH3] + CC(Cc1ccc(C#N)cc1)O[C]=O; 4.094
C-H: [CH2]C(=O)OC(C)Cc1ccc(C#N)cc1 + [H]; 4.267
C-H: C[C](Cc1ccc(C#N)cc1)OC(C)=O + [H]; 4.298
C-O: C[C]=O + CC([O])Cc1ccc(C#N)cc1; 4.408
C-H: [CH2]C(Cc1ccc(C#N)cc1)OC(C)=O + [H]; 4.469
C-C: [CH2]C(C)OC(C)=O + N#Cc1cc[c]cc1; 4.563
C-H: CC(=O)OC(C)Cc1[c]cc(C#N)cc1 + [H]; 4.912
C-H: CC(=O)OC(C)Cc1c[c]c(C#N)cc1 + [H]; 4.959
C-C: CC(=O)OC(C)Cc1cc[c]cc1 + [C]#N; 5.817

**CC(=O)OC(C)Cc1ccc([N+](=O)[O-])cc1**

C-N: CC(=O)OC(C)Cc1cc[c]cc1 + O=[N+][O-]; 3.213
C-C: C[CH]OC(C)=O + [CH2]c1ccc([N+](=O)[O-])cc1; 3.343
C-H: CC(=O)OC(C)[CH]c1ccc([N+](=O)[O-])cc1 + [H]; 3.878
C-C: CC(=O)O[CH]Cc1ccc([N+](=O)[O-])cc1 + [CH3]; 3.937
C-O: CC([O])=O + C[CH]Cc1ccc([N+](=O)[O-])cc1; 3.942
C-C: [CH3] + CC(Cc1ccc([N+](=O)[O-])cc1)O[C]=O; 4.099
C-H: [CH2]C(=O)OC(C)Cc1ccc([N+](=O)[O-])cc1 + [H]; 4.270
C-H: C[C](Cc1ccc([N+](=O)[O-])cc1)OC(C)=O + [H]; 4.299
C-O: C[C]=O + CC([O])Cc1ccc([N+](=O)[O-])cc1; 4.412
C-H: [CH2]C(Cc1ccc([N+](=O)[O-])cc1)OC(C)=O + [H]; 4.472
C-C: [CH2]C(C)OC(C)=O + O=[N+]([O-])c1cc[c]cc1; 4.574
C-H: CC(=O)OC(C)Cc1[c]cc([N+](=O)[O-])cc1 + [H]; 4.921
C-H: CC(=O)OC(C)Cc1c[c]c([N+](=O)[O-])cc1 + [H]; 5.005

**CC(=O)OC(C)Cc1ccccc1**

C-C: C[CH]OC(C)=O + [CH2]c1ccccc1; 3.370
C-H: CC(=O)OC(C)[CH]c1ccccc1 + [H]; 3.903
C-C: CC(=O)O[CH]Cc1ccccc1 + [CH3]; 3.938
C-O: CC([O])=O + C[CH]Cc1ccccc1; 3.957
C-C: [CH3] + CC(Cc1ccccc1)O[C]=O; 4.070
C-H: [CH2]C(=O)OC(C)Cc1ccccc1 + [H]; 4.270
C-H: C[C](Cc1ccccc1)OC(C)=O + [H]; 4.304
C-O: C[C]=O + CC([O])Cc1ccccc1; 4.395
C-H: [CH2]C(Cc1ccccc1)OC(C)=O + [H]; 4.467
C-C: [CH2]C(C)OC(C)=O + [c]1ccccc1; 4.529
C-H: CC(=O)OC(C)Cc1c[c]ccc1 + [H]; 4.881
C-H: CC(=O)OC(C)Cc1[c]cccc1 + [H]; 4.882
C-H: CC(=O)OC(C)Cc1cc[c]cc1 + [H]; 4.896

**CC(=O)OC(C)Cc1ccncc1**

C-C: C[CH]OC(C)=O + [CH2]c1ccncc1; 3.402
C-C: CC(=O)O[CH]Cc1ccncc1 + [CH3]; 3.936
C-H: CC(=O)OC(C)[CH]c1ccncc1 + [H]; 3.937
C-O: CC([O])=O + C[CH]Cc1ccncc1; 3.943
C-C: [CH3] + CC(Cc1ccncc1)O[C]=O; 4.088
C-H: [CH2]C(=O)OC(C)Cc1ccncc1 + [H]; 4.270
C-H: C[C](Cc1ccncc1)OC(C)=O + [H]; 4.301
C-O: C[C]=O + CC([O])Cc1ccncc1; 4.402
C-H: [CH2]C(Cc1ccncc1)OC(C)=O + [H]; 4.471
C-C: [CH2]C(C)OC(C)=O + [c]1ccncc1; 4.520
C-H: CC(=O)OC(C)Cc1c[c]ncc1 + [H]; 4.647
C-H: CC(=O)OC(C)Cc1[c]cncc1 + [H]; 4.906

**CC(=O)OC(C)N**

C-O: CC([O])=O + C[CH]N; 3.846
C-C: CC(=O)O[CH]N + [CH3]; 3.869
C-N: C[CH]OC(C)=O + [NH2]; 3.937
C-C: [CH3] + CC(N)O[C]=O; 4.011
C-H: C[C](N)OC(C)=O + [H]; 4.138
C-H: [CH2]C(=O)OC(C)N + [H]; 4.270
C-O: C[C]=O + CC(N)[O]; 4.347
C-H: [CH2]C(N)OC(C)=O + [H]; 4.423
N-H: CC(=O)OC(C)[NH] + [H]; 4.487

**CC(=O)OC(C)Oc1ccccc1**

C-O: C[CH]OC(C)=O + [O]c1ccccc1; 3.063
C-O: CC([O])=O + C[CH]Oc1ccccc1; 3.934
C-C: CC(=O)O[CH]Oc1ccccc1 + [CH3]; 4.030
C-C: [CH3] + CC(O[C]=O)Oc1ccccc1; 4.102
C-O: C[C]=O + CC([O])Oc1ccccc1; 4.264
C-H: C[C](OC(C)=O)Oc1ccccc1 + [H]; 4.273
C-H: [CH2]C(=O)OC(C)Oc1ccccc1 + [H]; 4.281
C-O: CC(=O)OC(C)[O] + [c]1ccccc1; 4.369
C-H: [CH2]C(OC(C)=O)Oc1ccccc1 + [H]; 4.525
C-H: CC(=O)OC(C)Oc1c[c]ccc1 + [H]; 4.883
C-H: CC(=O)OC(C)Oc1[c]cccc1 + [H]; 4.892
C-H: CC(=O)OC(C)Oc1cc[c]cc1 + [H]; 4.931